## Geometry, calculated (gas phase, Å, at the energy minimum)

### COC(COC(F)(F)F)(OC)Oc1ccccc1, C11H13F3O4

Rotational constants (GHz): 0.459, 0.398, 0.266

31
COC(COC(F)(F)F)(OC)Oc1ccccc1 C11H13F3O4
F 2.584 -1.142 1.700
C -2.180 -2.220 -0.267
C 1.762 -2.171 1.475
C -1.152 0.241 -3.064
H 0.248 2.255 3.518
H -2.648 -3.131 -0.626
H 1.616 -0.434 -0.430
C -0.411 -0.784 -1.070
H -1.643 -2.424 0.655
H -0.946 0.436 2.312
O -0.055 -0.226 -2.283
C -0.385 1.187 1.775
H 1.309 -2.032 -1.170
O -1.295 -1.822 -1.314
C 1.062 3.072 0.335
C -0.334 1.123 0.388
C 0.380 2.066 -0.343
C 0.288 2.204 2.440
H 1.549 3.932 2.240
C 1.018 3.147 1.722
F 1.380 -2.662 2.641
H -1.780 -0.586 -3.381
O -1.072 0.122 -0.217
O 0.667 -1.817 0.793
H -0.711 0.727 -3.928
H 0.408 2.006 -1.420
H -2.937 -1.461 -0.090
H -1.748 0.960 -2.500
F 2.481 -3.103 0.840
C 0.920 -1.267 -0.504
H 1.624 3.803 -0.229

### CC(C)[C@@H]1CC[C@H](c2ccncc2)CC1, C14H21N

Rotational constants (GHz): 1.373, 0.292, 0.282

36
CC(C)[C@@H]1CC[C@H](c2ccncc2)CC1 C14H21N
C 0.305 -0.895 -1.787
H -0.928 2.299 -1.423
H 0.009 -1.442 0.283
H -0.043 -1.849 -2.183
C -2.658 -1.527 -1.794
H 1.603 -1.825 -0.331
H -1.021 0.321 -2.948
H 3.883 0.612 1.206
H 0.641 1.772 -1.984
H -2.879 1.771 -0.788
N 2.756 -0.192 4.274
C -2.106 -0.231 -1.206
H -2.007 -2.379 -1.606
C 3.165 0.318 1.961
C 0.812 -1.073 -0.359
C -0.204 1.488 -1.349
C 1.347 0.248 0.206
C 1.835 0.093 1.620
H -1.921 -0.401 -0.141
C 1.479 -0.409 3.943
H 0.824 -0.699 4.755
C 0.291 1.353 0.087
H 1.144 -0.587 -2.419
H -3.632 -1.757 -1.364
H 2.203 0.546 -0.409
H -0.545 1.127 0.754
H 0.715 2.298 0.432
C -0.786 0.176 -1.887
C -3.159 0.867 -1.326
H 4.605 0.339 3.555
C 3.572 0.165 3.281
C 0.979 -0.282 2.655
H -4.113 0.526 -0.925
H -3.314 1.134 -2.374
H -0.069 -0.475 2.470
H -2.785 -1.432 -2.875